# Calculated enthalpies of homolysis (isolated molecules, 298.15 K, some bonds left out, from a machine-learned potential, ±3 kJ/mol)

## C=C(C)CNC(=O)C(N)Oc1ccccc1

{"bond": "C-C", "radicals_formed": "C=[C]CNC(=O)C(N)Oc1ccccc1 + [CH3]", "enthalpy_of_homolysis_kj_per_mol": 424.8}
{"bond": "C-C", "radicals_formed": "C=[C]C + [CH2]NC(=O)C(N)Oc1ccccc1", "enthalpy_of_homolysis_kj_per_mol": 386.6}
{"bond": "C-N", "radicals_formed": "[CH2]C(=C)C + [NH]C(=O)C(N)Oc1ccccc1", "enthalpy_of_homolysis_kj_per_mol": 357.1}
{"bond": "C-N", "radicals_formed": "C=C(C)C[NH] + NC([C]=O)Oc1ccccc1", "enthalpy_of_homolysis_kj_per_mol": 419.1}
{"bond": "C-C", "radicals_formed": "C=C(C)CN[C]=O + N[CH]Oc1ccccc1", "enthalpy_of_homolysis_kj_per_mol": 350.5}
{"bond": "C-N", "radicals_formed": "C=C(C)CNC(=O)[CH]Oc1ccccc1 + [NH2]", "enthalpy_of_homolysis_kj_per_mol": 341.1}
{"bond": "C-O", "radicals_formed": "C=C(C)CNC(=O)[CH]N + [O]c1ccccc1", "enthalpy_of_homolysis_kj_per_mol": 241.2}
{"bond": "C-H", "radicals_formed": "[CH]=C(C)CNC(=O)C(N)Oc1ccccc1 + [H]", "enthalpy_of_homolysis_kj_per_mol": 468.9}
{"bond": "C-H", "radicals_formed": "[CH2]C(=C)CNC(=O)C(N)Oc1ccccc1 + [H]", "enthalpy_of_homolysis_kj_per_mol": 373.9}
{"bond": "C-H", "radicals_formed": "C=C(C)[CH]NC(=O)C(N)Oc1ccccc1 + [H]", "enthalpy_of_homolysis_kj_per_mol": 342.1}
{"bond": "N-H", "radicals_formed": "C=C(C)C[N]C(=O)C(N)Oc1ccccc1 + [H]", "enthalpy_of_homolysis_kj_per_mol": 455.0}
{"bond": "C-H", "radicals_formed": "C=C(C)CNC(=O)[C](N)Oc1ccccc1 + [H]", "enthalpy_of_homolysis_kj_per_mol": 349.1}
{"bond": "N-H", "radicals_formed": "C=C(C)CNC(=O)C([NH])Oc1ccccc1 + [H]", "enthalpy_of_homolysis_kj_per_mol": 421.3}
{"bond": "C-H", "radicals_formed": "C=C(C)CNC(=O)C(N)Oc1[c]cccc1 + [H]", "enthalpy_of_homolysis_kj_per_mol": 478.9}
{"bond": "C-H", "radicals_formed": "C=C(C)CNC(=O)C(N)Oc1c[c]ccc1 + [H]", "enthalpy_of_homolysis_kj_per_mol": 471.3}
{"bond": "C-H", "radicals_formed": "C=C(C)CNC(=O)C(N)Oc1cc[c]cc1 + [H]", "enthalpy_of_homolysis_kj_per_mol": 475.7}

## O=C(NCS)c1cccc(CO)c1

{"bond": "C-N", "radicals_formed": "O=[C]c1cccc(CO)c1 + [NH]CS", "enthalpy_of_homolysis_kj_per_mol": 403.8}
{"bond": "C-N", "radicals_formed": "[NH]C(=O)c1cccc(CO)c1 + [CH2]S", "enthalpy_of_homolysis_kj_per_mol": 373.7}
{"bond": "C-S", "radicals_formed": "[CH2]NC(=O)c1cccc(CO)c1 + [SH]", "enthalpy_of_homolysis_kj_per_mol": 287.8}
{"bond": "C-C", "radicals_formed": "O=[C]NCS + OCc1c[c]ccc1", "enthalpy_of_homolysis_kj_per_mol": 429.2}
{"bond": "C-C", "radicals_formed": "O=C(NCS)c1c[c]ccc1 + [CH2]O", "enthalpy_of_homolysis_kj_per_mol": 416.4}
{"bond": "C-O", "radicals_formed": "[CH2]c1cccc(C(=O)NCS)c1 + [OH]", "enthalpy_of_homolysis_kj_per_mol": 341.5}
{"bond": "N-H", "radicals_formed": "O=C([N]CS)c1cccc(CO)c1 + [H]", "enthalpy_of_homolysis_kj_per_mol": 443.9}
{"bond": "C-H", "radicals_formed": "O=C(N[CH]S)c1cccc(CO)c1 + [H]", "enthalpy_of_homolysis_kj_per_mol": 384.7}
{"bond": "S-H", "radicals_formed": "O=C(NC[S])c1cccc(CO)c1 + [H]", "enthalpy_of_homolysis_kj_per_mol": 370.6}
{"bond": "C-H", "radicals_formed": "O=C(NCS)c1[c]ccc(CO)c1 + [H]", "enthalpy_of_homolysis_kj_per_mol": 465.8}
{"bond": "C-H", "radicals_formed": "O=C(NCS)c1c[c]cc(CO)c1 + [H]", "enthalpy_of_homolysis_kj_per_mol": 472.5}
{"bond": "C-H", "radicals_formed": "O=C(NCS)c1cc[c]c(CO)c1 + [H]", "enthalpy_of_homolysis_kj_per_mol": 472.5}
{"bond": "C-H", "radicals_formed": "O=C(NCS)c1cccc([CH]O)c1 + [H]", "enthalpy_of_homolysis_kj_per_mol": 349.4}
{"bond": "O-H", "radicals_formed": "[O]Cc1cccc(C(=O)NCS)c1 + [H]", "enthalpy_of_homolysis_kj_per_mol": 439.4}
{"bond": "C-H", "radicals_formed": "O=C(NCS)c1[c]c(CO)ccc1 + [H]", "enthalpy_of_homolysis_kj_per_mol": 467.2}

## CC(=O)c1ccc(Cc2ccccc2)cn1

{"bond": "C-C", "radicals_formed": "[CH3] + O=[C]c1ccc(Cc2ccccc2)cn1", "enthalpy_of_homolysis_kj_per_mol": 369.8}
{"bond": "C-C", "radicals_formed": "C[C]=O + [c]1ccc(Cc2ccccc2)cn1", "enthalpy_of_homolysis_kj_per_mol": 395.0}
{"bond": "C-C", "radicals_formed": "CC(=O)c1cc[c]cn1 + [CH2]c1ccccc1", "enthalpy_of_homolysis_kj_per_mol": 384.8}
{"bond": "C-C", "radicals_formed": "[CH2]c1ccc(C(C)=O)nc1 + [c]1ccccc1", "enthalpy_of_homolysis_kj_per_mol": 376.5}
{"bond": "C-H", "radicals_formed": "[CH2]C(=O)c1ccc(Cc2ccccc2)cn1 + [H]", "enthalpy_of_homolysis_kj_per_mol": 400.2}
{"bond": "C-H", "radicals_formed": "CC(=O)c1[c]cc(Cc2ccccc2)cn1 + [H]", "enthalpy_of_homolysis_kj_per_mol": 480.1}
{"bond": "C-H", "radicals_formed": "CC(=O)c1c[c]c(Cc2ccccc2)cn1 + [H]", "enthalpy_of_homolysis_kj_per_mol": 470.0}
{"bond": "C-H", "radicals_formed": "CC(=O)c1ccc([CH]c2ccccc2)cn1 + [H]", "enthalpy_of_homolysis_kj_per_mol": 344.9}
{"bond": "C-H", "radicals_formed": "CC(=O)c1ccc(Cc2[c]cccc2)cn1 + [H]", "enthalpy_of_homolysis_kj_per_mol": 471.1}
{"bond": "C-H", "radicals_formed": "CC(=O)c1ccc(Cc2c[c]ccc2)cn1 + [H]", "enthalpy_of_homolysis_kj_per_mol": 471.5}
{"bond": "C-H", "radicals_formed": "CC(=O)c1ccc(Cc2cc[c]cc2)cn1 + [H]", "enthalpy_of_homolysis_kj_per_mol": 473.0}
{"bond": "C-H", "radicals_formed": "CC(=O)c1ccc(Cc2ccccc2)[c]n1 + [H]", "enthalpy_of_homolysis_kj_per_mol": 450.1}

## CC(=O)Oc1cc2ccc(CO)cc2o1

{"bond": "C-C", "radicals_formed": "[CH3] + O=[C]Oc1cc2ccc(CO)cc2o1", "enthalpy_of_homolysis_kj_per_mol": 400.6}
{"bond": "C-O", "radicals_formed": "C[C]=O + [O]c1cc2ccc(CO)cc2o1", "enthalpy_of_homolysis_kj_per_mol": 231.9}
{"bond": "C-O", "radicals_formed": "CC([O])=O + OCc1ccc2c[c]oc2c1", "enthalpy_of_homolysis_kj_per_mol": 447.0}
{"bond": "C-C", "radicals_formed": "CC(=O)Oc1cc2cc[c]cc2o1 + [CH2]O", "enthalpy_of_homolysis_kj_per_mol": 416.6}
{"bond": "C-O", "radicals_formed": "[CH2]c1ccc2cc(OC(C)=O)oc2c1 + [OH]", "enthalpy_of_homolysis_kj_per_mol": 337.4}
{"bond": "C-H", "radicals_formed": "[CH2]C(=O)Oc1cc2ccc(CO)cc2o1 + [H]", "enthalpy_of_homolysis_kj_per_mol": 410.1}
{"bond": "C-H", "radicals_formed": "CC(=O)Oc1[c]c2ccc(CO)cc2o1 + [H]", "enthalpy_of_homolysis_kj_per_mol": 506.6}
{"bond": "C-H", "radicals_formed": "CC(=O)Oc1cc2[c]cc(CO)cc2o1 + [H]", "enthalpy_of_homolysis_kj_per_mol": 475.1}
{"bond": "C-H", "radicals_formed": "CC(=O)Oc1cc2c[c]c(CO)cc2o1 + [H]", "enthalpy_of_homolysis_kj_per_mol": 475.6}
{"bond": "C-H", "radicals_formed": "CC(=O)Oc1cc2ccc([CH]O)cc2o1 + [H]", "enthalpy_of_homolysis_kj_per_mol": 350.8}
{"bond": "O-H", "radicals_formed": "CC(=O)Oc1cc2ccc(C[O])cc2o1 + [H]", "enthalpy_of_homolysis_kj_per_mol": 438.9}
{"bond": "C-H", "radicals_formed": "CC(=O)Oc1cc2ccc(CO)[c]c2o1 + [H]", "enthalpy_of_homolysis_kj_per_mol": 481.8}

## OCc1cc(-c2ccccc2)n[nH]1

{"bond": "C-O", "radicals_formed": "[OH] + [CH2]c1cc(-c2ccccc2)n[nH]1", "enthalpy_of_homolysis_kj_per_mol": 340.2}
{"bond": "C-C", "radicals_formed": "[CH2]O + [c]1cc(-c2ccccc2)n[nH]1", "enthalpy_of_homolysis_kj_per_mol": 448.3}
{"bond": "C-C", "radicals_formed": "OCc1c[c]n[nH]1 + [c]1ccccc1", "enthalpy_of_homolysis_kj_per_mol": 519.2}
{"bond": "O-H", "radicals_formed": "[O]Cc1cc(-c2ccccc2)n[nH]1 + [H]", "enthalpy_of_homolysis_kj_per_mol": 441.1}
{"bond": "C-H", "radicals_formed": "O[CH]c1cc(-c2ccccc2)n[nH]1 + [H]", "enthalpy_of_homolysis_kj_per_mol": 353.4}
{"bond": "C-H", "radicals_formed": "OCc1[c]c(-c2ccccc2)n[nH]1 + [H]", "enthalpy_of_homolysis_kj_per_mol": 501.8}
{"bond": "C-H", "radicals_formed": "OCc1cc(-c2[c]cccc2)n[nH]1 + [H]", "enthalpy_of_homolysis_kj_per_mol": 469.6}
{"bond": "C-H", "radicals_formed": "OCc1cc(-c2c[c]ccc2)n[nH]1 + [H]", "enthalpy_of_homolysis_kj_per_mol": 470.7}
{"bond": "C-H", "radicals_formed": "OCc1cc(-c2cc[c]cc2)n[nH]1 + [H]", "enthalpy_of_homolysis_kj_per_mol": 472.3}
{"bond": "N-H", "radicals_formed": "OCC1=CC(c2ccccc2)=N[N]1 + [H]", "enthalpy_of_homolysis_kj_per_mol": 418.2}